Effects of one substituent, calculated (gas phase)

**Length of the C-S bond**

substituent,molecule,length of the C-S bond (Å)
ethynyl,C#CCNS(=O)(=O)CCC,1.774
trifluoromethyl,CCCS(=O)(=O)NCC(F)(F)F,1.768
acetamido,CCCS(=O)(=O)NCNC(C)=O,1.769
isopropyl,CCCS(=O)(=O)NCC(C)C,1.770
vinyl,C=CCNS(=O)(=O)CCC,1.770

**Length of the C=N bond**

substituent,molecule,length of the C=N bond (Å)
tert-butyl,CC(C)(C)CC(=N)OCCF,1.272
vinyl,C=CCC(=N)OCCF,1.269
4-methylphenyl,Cc1ccc(CC(=N)OCCF)cc1,1.268
nitro,N=C(C[N+](=O)[O-])OCCF,1.261
4-cyanophenyl,N#Cc1ccc(CC(=N)OCCF)cc1,1.267

**Length of the O-Si bond**

substituent,molecule,length of the O-Si bond (Å)
2-oxopropyl,CC(=O)C[SiH2]OCc1cccs1,1.639
H,[SiH3]OCc1cccs1,1.642
benzyl,c1ccc(C[SiH2]OCc2cccs2)cc1,1.637
4-methylphenyl,Cc1ccc([SiH2]OCc2cccs2)cc1,1.646
cyclopropyl,c1csc(CO[SiH2]C2CC2)c1,1.648